Computed electron affinities of radicals (isolated molecules, 298.15 K, ±0.6 kcal/mol)

radical: anion | electron affinity (kcal/mol)
C=CC[C](O)C#N: C=CC[C-](O)C#N | 28.0
[CH2]C(=O)NCC(O)C(O)OC(C)=O: [CH2-]C(=O)NCC(O)C(O)OC(C)=O | 48.2
CC(C)CC(N)CC[O]: CC(C)CC(N)CC[O-] | 49.8
CS(=O)(=O)C1CC(Cc2ccccc2)C[CH]C1=O: CS(=O)(=O)C1CC(Cc2ccccc2)C[CH-]C1=O | 55.5
[CH2]S(=O)(=O)C1CC(Cc2ccccc2)CCC1=O: [CH2-]S(=O)(=O)C1CC(Cc2ccccc2)CCC1=O | 59.5
[CH2]C(=O)OC(O)C(O)CNC(C)=O: [CH2-]C(=O)OC(O)C(O)CNC(C)=O | 59.8
CS(=O)(=O)[C]1CC(Cc2ccccc2)CCC1=O: CS(=O)(=O)[C-]1CC(Cc2ccccc2)CCC1=O | 67.4
C=CCC([O])C#N: C=CCC([O-])C#N | 68.9
[NH]C(=O)NCCl: [NH-]C(=O)NCCl | 71.2
CC(=O)NCC([O])C(O)OC(C)=O: CC(=O)NCC([O-])C(O)OC(C)=O | 77.5
CC(=O)[N]CC(O)C(O)OC(C)=O: CC(=O)[N-]CC(O)C(O)OC(C)=O | 78.3